Conformers, computed (isolated molecules, atoms numbered as in the SMILES, hydrogens last, from a machine-learned potential, ±0.4 kJ/mol)

Cc1ncc2c(n1)[C@@H]1CCNC[C@@H]1CC2

conformer: shape | ΔE (kJ/mol)
1: C6 on C8 equatorial; C14 on C13 axial | 0.00
2: C6 on C8 axial; C14 on C13 equatorial | 14.59
3: differs in other angles | 21.56
4: differs in other angles | 28.44
5: differs in other angles | 29.33

Cc1ncc2c(n1)[C@@H]1CCNC[C@H]1CC2

1: C6 on C8 equatorial; C14 on C13 equatorial | 0.00
2: C6 on C8 equatorial; C14 on C13 equatorial | 2.54
3: differs in other angles | 24.51
4: differs in other angles | 24.83

CC(=O)OC/C(O)=C/CC#N

1: C1-C2-O4-C5 -175°; C2-O4-C5-C6 -80°; O4-C5-C6-O7 74°; C5-C6-O7-H17 -10°; C6-C8-C9-C10 -122°; hydrogen bond O7-H···O3 1.83 Å | 0.00
2: C1-C2-O4-C5 -173°; C2-O4-C5-C6 -81°; O4-C5-C6-O7 71°; C5-C6-O7-H17 -5°; C6-C8-C9-C10 125°; hydrogen bond O7-H···O3 1.84 Å | 0.05
3: C1-C2-O4-C5 179°; C2-O4-C5-C6 -180°; O4-C5-C6-O7 49°; C5-C6-O7-H17 -25°; C6-C8-C9-C10 -128° | 14.39
4: C1-C2-O4-C5 -178°; C2-O4-C5-C6 179°; O4-C5-C6-O7 -47°; C5-C6-O7-H17 23°; C6-C8-C9-C10 -115° | 14.96
5: C1-C2-O4-C5 -178°; C2-O4-C5-C6 89°; O4-C5-C6-O7 48°; C5-C6-O7-H17 -18°; C6-C8-C9-C10 120° | 15.85

CC(=O)OC/C(O)=C\CC#N

1: C1-C2-O4-C5 -175°; C2-O4-C5-C6 -81°; O4-C5-C6-O7 78°; C5-C6-O7-H17 -11°; C6-C8-C9-C10 -107°; hydrogen bond O7-H···O3 1.87 Å | 0.00
2: C1-C2-O4-C5 -176°; C2-O4-C5-C6 -80°; O4-C5-C6-O7 81°; C5-C6-O7-H17 -15°; C6-C8-C9-C10 116°; hydrogen bond O7-H···O3 1.87 Å | 0.85
3: C1-C2-O4-C5 -176°; C2-O4-C5-C6 -78°; O4-C5-C6-O7 85°; C5-C6-O7-H17 -20°; C6-C8-C9-C10 104°; hydrogen bond O7-H···O3 1.87 Å | 1.04
4: C1-C2-O4-C5 -177°; C2-O4-C5-C6 85°; O4-C5-C6-O7 69°; C5-C6-O7-H17 -179°; C6-C8-C9-C10 -111° | 4.91
5: C1-C2-O4-C5 -177°; C2-O4-C5-C6 84°; O4-C5-C6-O7 57°; C5-C6-O7-H17 -18°; C6-C8-C9-C10 -77° | 6.87